# Electron affinities of radicals (computed, gas phase, 298.15 K, from a machine-learned potential, ±2 kJ/mol)

radical: anion, electron affinity (kJ/mol)
[CH2]C(=O)CCCCCC#N: [CH2-]C(=O)CCCCCC#N, 227
CC(=O)[CH]CCCCC#N: CC(=O)[CH-]CCCCC#N, 217
CC(=O)CCCC[CH]C#N: CC(=O)CCCC[CH-]C#N, 151